Bonds broken and formed (calculated, gas phase, 298.15 K, bond dissociation enthalpies in kJ/mol, ±2 kJ/mol):

C=CCC(=O)OCS + hydrogen fluoride (F) -> O=C(CF)OCS + ethylene (C=C)
Broken: C-C in C=CCC(=O)OCS 402.8, F-H in hydrogen fluoride (F) 570.3
Formed: C-F in O=C(CF)OCS 434.9, C-H in ethylene (C=C) 462.1
ΔH = 973.1 - 897.0 = 76.1 kJ/mol